## Isomers, computed (gas phase, 298.15 K)

### C7H11ClF2 (±0.8 kJ/mol)

isomer: enthalpy above the lowest of these (kJ/mol)
- FC(F)[C@@H]1CC[C@H](CCl)C1: 0
- FC(F)[C@@H]1CC[C@@H](CCl)C1: 1

### C16H13N (±1.1 kJ/mol)

- Cc1cccc(/C=C/c2ccc(C#N)cc2)c1: 0
- Cc1cccc(/C=C\c2ccc(C#N)cc2)c1: 12

### C18H25N3O3 (±1.4 kJ/mol)

- O=C(Nc1cccc([N+](=O)[O-])c1)N[C@@H]1CCCC[C@@H]2CCCC[C@H]21: 0
- O=C(Nc1cccc([N+](=O)[O-])c1)N[C@@H]1CCCC[C@@H]2CCCC[C@@H]21: 15
- O=C(Nc1cccc([N+](=O)[O-])c1)N[C@@H]1CCCC[C@H]2CCCC[C@@H]21: 2
- O=C(Nc1cccc([N+](=O)[O-])c1)N[C@@H]1CCCC[C@H]2CCCC[C@H]21: 7

### C13H20N6O3S2 (±4 kJ/mol)

- NCN(CO)CN(c1cn[nH]c1)[C@@H](S)S(=O)(=O)Nc1ccccc1: 162
- NS(=O)(=O)[C@@H]1NCN[C@@H]2SCC[C@@H](NC(=O)c3cncnc3)C[C@@H]21: 0

### C13H22Cl2N2OSi (±1.2 kJ/mol)

- C[Si](C)(C)N(Cc1occc1Cl)[C@@H]1CNCC[C@H]1Cl: 0
- C[Si](C)(C)N(Cc1occc1Cl)[C@@H]1CNCC[C@@H]1Cl: 14

### C7H11NO2S (±0.9 kJ/mol)

- C=CO[C@@H](/C=C\C(N)=O)SC: 8
- C=CO[C@@H](/C=C/C(N)=O)SC: 0

### C9H14S (±0.8 kJ/mol)

- CC#C[C@H]1CC[C@H](S)CC1: 0
- CC#C[C@H]1CC[C@@H](S)CC1: 2

### C7H11FN2 (±1.9 kJ/mol)

- Cc1nc(C(C)C)c(F)[nH]1: 13
- CC(C)(C)c1c[nH]c(F)n1: 0
- CC(C)(C)c1cc(F)[nH]n1: 66
- [N-]=[N+]=C[C@@H]1CCC[C@@H](F)C1: 152
- CCn1nc(F)c(C)c1C: 57